## Vibrations of C=C(C)/C=N\OC(=O)COC(C)=O, C8H11NO4 (calculated, gas phase, harmonic)

Harmonic vibrations (cm^-1): 23, 35, 56, 70, 82, 98, 120, 145, 196, 256, 312, 316, 326, 342, 417, 447, 524, 538, 578, 583, 608, 684, 734, 775, 823, 860, 890, 934, 950, 978, 1000, 1008, 1055, 1060, 1072, 1073, 1123, 1210, 1276, 1305, 1341, 1354, 1403, 1418, 1423, 1454, 1456, 1481, 1488, 1489, 1502, 1654, 1681, 1813, 1851, 3057, 3068, 3109, 3137, 3141, 3144, 3151, 3162, 3169, 3184, 3244
Zero-point energy: 117.6 kcal/mol
Entropy at 298.15 K (vibrations below 60 cm^-1 counted as 60): 500.4 J/(mol K)
Rotational constants (GHz): 2.479, 0.319, 0.306